Relaxed molecules: calculated positions (Å); atoms in the order of the SMILES, hydrogens last

{"atoms": ["C", "C", "C", "O", "C", "C", "C", "F", "F", "F", "C", "C", "C", "H", "H", "H", "H", "H", "H", "H", "H", "H", "H", "H", "H", "H"],
 "positions": [[-0.822, -2.082, -1.321], [-0.061, -1.247, -0.609], [1.034, -0.485, -1.304], [1.014, 0.907, -0.965], [-0.03, 1.586, -1.469], [-0.385, 2.789, -1.014], [0.298, 3.451, 0.132], [0.251, 2.717, 1.255], [-0.288, 4.625, 0.408], [1.591, 3.705, -0.102], [-0.206, -1.004, 0.874], [-1.36, -1.774, 1.498], [1.1, -1.312, 1.608], [-0.672, -2.195, -2.387], [-1.598, -2.682, -0.87], [2.017, -0.826, -0.99], [0.953, -0.601, -2.387], [-0.566, 1.115, -2.286], [-1.195, 3.325, -1.477], [-0.402, 0.065, 0.999], [-1.195, -2.851, 1.432], [-2.308, -1.543, 1.013], [-1.45, -1.515, 2.552], [1.381, -2.357, 1.469], [1.919, -0.683, 1.262], [0.979, -1.133, 2.676]]}

Bonds of each atom but hydrogen, with their lengths:
C1: C2 1.335, H14 1.082, H15 1.080
C2: C1 1.335, C3 1.504, C11 1.510
C3: C2 1.504, O4 1.433, H16 1.087, H17 1.092
O4: C3 1.433, C5 1.344
C5: O4 1.344, C6 1.334, H18 1.085
C6: C5 1.334, C7 1.489, H19 1.076
C7: C6 1.489, F8 1.342, F9 1.341, F10 1.338
F8: C7 1.342
F9: C7 1.341
F10: C7 1.338
C11: C2 1.510, C12 1.521, C13 1.529, H20 1.094
C12: C11 1.521, H21 1.092, H22 1.090, H23 1.089
C13: C11 1.529, H24 1.091, H25 1.089, H26 1.090

Double bonds: C1=C2, C5=C6

C5=C6 Z: O4 and C7 on the same side

SMILES: C=C(CO/C=C\C(F)(F)F)C(C)C


{"atoms": ["C", "C", "O", "O", "C", "C", "F", "C", "C", "C", "N", "C", "C", "H", "H", "H", "H", "H", "H", "H", "H", "H", "H"],
 "positions": [[-1.91, -2.633, 1.176], [-0.621, -1.915, 0.92], [0.387, -2.402, 0.482], [-0.732, -0.604, 1.241], [0.44, 0.181, 0.998], [0.298, 1.42, 1.849], [0.352, 1.083, 3.186], [0.555, 0.559, -0.454], [1.793, 0.624, -1.08], [1.854, 1.029, -2.407], [0.783, 1.365, -3.131], [-0.401, 1.295, -2.52], [-0.568, 0.904, -1.197], [-1.758, -3.699, 1.057], [-2.655, -2.286, 0.461], [-2.274, -2.404, 2.174], [1.318, -0.384, 1.309], [-0.661, 1.903, 1.656], [1.112, 2.112, 1.633], [2.697, 0.346, -0.553], [2.807, 1.078, -2.918], [-1.26, 1.567, -3.12], [-1.557, 0.856, -0.762]]}

Bonds of each atom but hydrogen, with their lengths:
C1: C2 1.498, H14 1.083, H15 1.089, H16 1.087
C2: C1 1.498, O3 1.202, O4 1.354
O3: C2 1.202
O4: C2 1.354, C5 1.431
C5: O4 1.431, C6 1.510, C8 1.505, H17 1.089
C6: C5 1.510, F7 1.380, H18 1.091, H19 1.090
F7: C6 1.380
C8: C5 1.505, C9 1.389, C13 1.390
C9: C8 1.389, C10 1.389, H20 1.083
C10: C9 1.389, N11 1.336, H21 1.082
N11: C10 1.336, C12 1.334
C12: N11 1.334, C13 1.390, H22 1.083
C13: C8 1.390, C12 1.390, H23 1.082

Double bond: C2=O3
Aromatic bonds: C8:C9, C8:C13, C9:C10, C10:N11, N11:C12, C12:C13

C5 [C@H]: H17, C6, C8 anticlockwise seen from O4

SMILES: CC(=O)O[C@H](CF)c1ccncc1


{"atoms": ["C", "C", "C", "S", "C", "C", "C", "C", "N", "C", "C", "C", "H", "H", "H", "H", "H", "H", "H", "H", "H", "H", "H", "H", "H", "H", "H"],
 "positions": [[0.584, 2.798, -0.786], [0.547, 1.557, -1.271], [-0.308, 0.467, -0.715], [0.771, -0.814, 0.034], [1.513, 0.105, 1.32], [1.978, -0.439, 2.449], [1.879, -1.904, 2.772], [1.664, -2.133, 4.202], [1.502, -2.301, 5.335], [-1.179, -0.213, -1.782], [-2.09, -1.276, -1.178], [-2.018, 0.832, -2.513], [-0.038, 3.091, 0.05], [1.227, 3.551, -1.218], [1.18, 1.278, -2.107], [-0.951, 0.86, 0.077], [1.632, 1.165, 1.133], [2.476, 0.196, 3.168], [1.056, -2.356, 2.215], [2.791, -2.431, 2.483], [-0.506, -0.688, -2.502], [-2.748, -0.827, -0.433], [-1.531, -2.075, -0.695], [-2.715, -1.717, -1.953], [-2.664, 1.359, -1.809], [-2.653, 0.348, -3.254], [-1.401, 1.571, -3.019]]}

Bonds of each atom but hydrogen, with their lengths:
C1: C2 1.333, H13 1.082, H14 1.080
C2: C1 1.333, C3 1.493, H15 1.085
C3: C2 1.493, S4 1.835, C10 1.536, H16 1.093
S4: C3 1.835, C5 1.746
C5: S4 1.746, C6 1.337, H17 1.083
C6: C5 1.337, C7 1.503, H18 1.081
C7: C6 1.503, C8 1.464, H19 1.092, H20 1.092
C8: C7 1.464, N9 1.157
N9: C8 1.157
C10: C3 1.536, C11 1.525, C12 1.527, H21 1.094
C11: C10 1.525, H22 1.091, H23 1.088, H24 1.089
C12: C10 1.527, H25 1.091, H26 1.089, H27 1.088

Double bonds: C1=C2, C5=C6
Triple bond: C8#N9

C3 [C@H]: H16, S4, C10 anticlockwise seen from C2
C5=C6 Z: S4 and C7 on the same side

SMILES: C=C[C@H](S/C=C\CC#N)C(C)C


{"atoms": ["C", "O", "C", "C", "C", "O", "C", "C", "O", "C", "F", "F", "F", "H", "H", "H", "H", "H", "H", "H", "H", "H", "H", "H"],
 "positions": [[0.542, 0.199, 2.799], [0.246, 0.727, 1.525], [-1.123, 0.571, 1.216], [-1.359, 0.972, -0.226], [-0.844, -0.053, -1.221], [0.577, -0.123, -1.205], [1.114, -1.103, -0.438], [2.6, -0.959, -0.379], [0.463, -1.949, 0.116], [-1.215, 0.301, -2.648], [-2.546, 0.338, -2.779], [-0.75, -0.603, -3.509], [-0.741, 1.493, -3.017], [-0.059, 0.681, 3.575], [0.36, -0.879, 2.823], [1.593, 0.391, 2.994], [-1.723, 1.202, 1.881], [-1.425, -0.472, 1.375], [-0.884, 1.935, -0.416], [-2.432, 1.088, -0.384], [-1.259, -1.039, -1.017], [3.037, -1.869, 0.017], [2.827, -0.122, 0.279], [3.0, -0.731, -1.363]]}

Bonds of each atom but hydrogen, with their lengths:
C1: O2 1.410, H14 1.093, H15 1.094, H16 1.086
O2: C1 1.410, C3 1.412
C3: O2 1.412, C4 1.515, H17 1.096, H18 1.097
C4: C3 1.515, C5 1.519, H19 1.090, H20 1.091
C5: C4 1.519, O6 1.423, C10 1.516, H21 1.089
O6: C5 1.423, C7 1.355
C7: O6 1.355, C8 1.494, O9 1.203
C8: C7 1.494, H22 1.084, H23 1.089, H24 1.086
O9: C7 1.203
C10: C5 1.516, F11 1.338, F12 1.332, F13 1.335
F11: C10 1.338
F12: C10 1.332
F13: C10 1.335

Double bond: C7=O9

C5 [C@H]: H21, O6, C10 anticlockwise seen from C4

SMILES: COCC[C@H](OC(C)=O)C(F)(F)F